## Geometry, computed (isolated molecules, Å, at the energy minimum)

26
C10H11NO4
C -0.09 -0.38 3.14
C -1.31 0.22 2.85
H -2.19 1.90 -1.82
O 1.24 -1.38 4.73
H 1.50 0.17 -4.77
C 0.90 -0.55 2.18
H -2.04 0.33 3.63
O -2.01 1.69 -0.90
C -0.80 0.94 -0.86
C 2.03 -0.15 -3.87
C 0.65 -0.11 0.89
C -1.54 0.65 1.55
H -2.48 1.13 1.30
C -0.57 0.50 0.57
H 0.02 -1.42 -3.30
H 0.04 1.57 -1.15
C 0.10 -0.57 -2.64
O 1.27 0.12 -2.71
H 2.25 -1.22 -3.95
H -1.75 -0.86 -1.73
O -0.71 -0.67 5.34
H 1.83 -1.01 2.45
C -0.87 -0.23 -1.78
H 1.40 -0.23 0.12
H 2.96 0.40 -3.78
N 0.17 -0.84 4.50
SMILES: CO/C=C\[C@@H](O)c1ccc([N+](=O)[O-])cc1

22
C8H11FO2
C 2.04 -0.87 0.77
H -1.17 -0.97 1.46
C -1.14 0.28 -0.31
C 1.50 -0.93 -1.65
F -2.78 -1.31 0.31
O 1.19 1.79 1.89
C -1.87 1.44 0.37
C -1.42 -1.03 0.40
C 0.28 1.49 1.17
H -2.81 1.15 0.82
H -2.02 2.27 -0.31
H 2.74 -1.68 0.62
O -0.99 1.87 1.43
H 2.23 -1.74 -1.68
C 1.34 -0.39 -0.26
H 0.53 1.46 -0.91
H 0.55 -1.30 -2.04
H -1.43 0.19 -1.35
H 1.95 -0.46 1.77
H 1.84 -0.14 -2.33
H -0.88 -1.86 -0.05
C 0.32 0.71 -0.14
SMILES: C=C(C)[C@@H]1C(=O)OC[C@@H]1CF